## Conformers, computed (isolated molecules, atoms numbered as in the SMILES, hydrogens last, ±0.1 kcal/mol)

### O=C(N[C@@H]1CC[C@@H]2CCCCC[C@H]2C1)[C@H]1CCO[C@@H]2C[C@@H]2C1

| conformer | shape | ΔE (kcal/mol) |
| --- | --- | --- |
| 1 | O1-C2-N3-C4 7°; C2-N3-C4-C5 -167°; O1-C2-C15-C16 131°; N3 on C4 axial; C8 on C7 equatorial; C12 on C13 equatorial | 0.00 |
| 2 | O1-C2-N3-C4 -2°; C2-N3-C4-C5 -83°; O1-C2-C15-C16 -64° | 0.78 |
| 3 | O1-C2-N3-C4 4°; C2-N3-C4-C5 -162°; O1-C2-C15-C16 -85° | 1.40 |
| 4 | O1-C2-N3-C4 -7°; C2-N3-C4-C5 -73°; O1-C2-C15-C16 -44° | 1.70 |
| 5 | O1-C2-N3-C4 -2°; C2-N3-C4-C5 -79°; O1-C2-C15-C16 131° | 3.89 |

### F[C@@H]1CCC[C@H]1Cl

| conformer | shape | ΔE (kcal/mol) |
| --- | --- | --- |
| 1 | differs in other angles | 0.00 |
| 2 | differs in other angles | 2.39 |

### COC(=O)c1ncnc(/C=N/OCO)c1C(=O)O

| conformer | shape | ΔE (kcal/mol) |
| --- | --- | --- |
| 1 | C1-O2-C3-O4 0°; O2-C3-C5-N6 -15°; N8-C9-C10-N11 169°; C10-N11-O12-C13 -166°; N11-O12-C13-O14 67°; hydrogen bond O14-H···O17 2.25 Å | 0.00 |
| 2 | C1-O2-C3-O4 0°; O2-C3-C5-N6 33°; N8-C9-C10-N11 -150°; C10-N11-O12-C13 -178°; N11-O12-C13-O14 -58° | 0.56 |
| 3 | C1-O2-C3-O4 0°; O2-C3-C5-N6 -21°; N8-C9-C10-N11 178°; C10-N11-O12-C13 -173°; N11-O12-C13-O14 68° | 1.48 |
| 4 | C1-O2-C3-O4 0°; O2-C3-C5-N6 37°; N8-C9-C10-N11 -163°; C10-N11-O12-C13 173°; N11-O12-C13-O14 -73° | 1.70 |
| 5 | C1-O2-C3-O4 -5°; O2-C3-C5-N6 134°; N8-C9-C10-N11 159°; C10-N11-O12-C13 -171°; N11-O12-C13-O14 71° | 2.25 |

### CO/C(O)=C/C(=O)CCN

| conformer | shape | ΔE (kcal/mol) |
| --- | --- | --- |
| 1 | C1-O2-C3-O4 1°; O2-C3-O4-H14 180°; C3-C5-C6-O7 0°; C5-C6-C8-C9 -168°; C6-C8-C9-N10 64°; hydrogen bond O4-H···O7 1.46 Å | 0.00 |
| 2 | C1-O2-C3-O4 0°; O2-C3-O4-H14 -180°; C3-C5-C6-O7 -1°; C5-C6-C8-C9 163°; C6-C8-C9-N10 -63°; hydrogen bond O4-H···O7 1.45 Å | 0.52 |
| 3 | C1-O2-C3-O4 180°; O2-C3-O4-H14 -180°; C3-C5-C6-O7 0°; C5-C6-C8-C9 170°; C6-C8-C9-N10 -64°; hydrogen bond O4-H···O7 1.57 Å | 0.96 |
| 4 | C1-O2-C3-O4 0°; O2-C3-O4-H14 -180°; C3-C5-C6-O7 0°; C5-C6-C8-C9 170°; C6-C8-C9-N10 -177°; hydrogen bond O4-H···O7 1.45 Å | 1.71 |

### CCOc1ncncc1NC(=O)c1cccc(S(C)(=O)=O)c1

| conformer | shape | ΔE (kcal/mol) |
| --- | --- | --- |
| 1 | C1-C2-O3-C4 -180°; C2-O3-C4-N5 1°; C8-C9-N10-C11 -1°; C9-N10-C11-O12 4°; N10-C11-C13-C14 -171° | 0.00 |
| 2 | C1-C2-O3-C4 -80°; C2-O3-C4-N5 -4°; C8-C9-N10-C11 1°; C9-N10-C11-O12 -1°; N10-C11-C13-C14 171° | 0.43 |
| 3 | C1-C2-O3-C4 -81°; C2-O3-C4-N5 -1°; C8-C9-N10-C11 1°; C9-N10-C11-O12 2°; N10-C11-C13-C14 -167° | 0.53 |
| 4 | C1-C2-O3-C4 -180°; C2-O3-C4-N5 -2°; C8-C9-N10-C11 2°; C9-N10-C11-O12 1°; N10-C11-C13-C14 25° | 0.79 |

### N#Cc1cccc(CCC(F)(F)F)c1

| conformer | shape | ΔE (kcal/mol) |
| --- | --- | --- |
| 1 | C6-C7-C8-C9 89°; C7-C8-C9-C10 -179°; C8-C9-C10-F11 -60° | 0.00 |
| 2 | C6-C7-C8-C9 105°; C7-C8-C9-C10 -71°; C8-C9-C10-F11 66° | 0.86 |